**Tautomers, calculated (isolated molecules, 298.15 K, ±0.4 kcal/mol)**

tautomer A	tautomer B	ΔH (A to B) (kcal/mol)	ΔG (A to B) (kcal/mol)
ONc1cc(F)cnn1	O=NC1=CC(F)=CNN1	39.4	39.3
ONc1cc(F)cnn1	ON=c1cc(F)cn[nH]1	-2.4	-2.4
ONc1cc(S)co1	ON=C1CC(=S)CO1	-1.5	-1.2
ONc1cc(S)co1	O=NC1C=C(S)CO1	18.1	18.2
ONc1cc(S)co1	ON=C1C=C(S)CO1	-5.8	-6.0
ONc1cc(S)co1	O=NC1CC(=S)CO1	17.4	18.2
ONc1cccc(O)c1	O=NC1=CCCC(=O)C1	21.6	21.3
ONc1cccc(O)c1	O=C1C=CCC(NO)=C1	13.1	12.9
ONc1cccc(O)c1	O=NC1=CCC=C(O)C1	28.7	28.6
ONc1cccc(O)c1	O=NC1C=CCC(O)=C1	34.4	33.6
ONc1ccccc1O	O=C1CC=CC=C1NO	14.4	13.9
ONc1cccs1	ON=C1CC=CS1	-2.0	-1.8
ONc1cccs1	O=NC1CC=CS1	18.3	18.2
ONc1ccns1	O=NC1CC=NS1	21.6	21.2
ONc1ccns1	ON=c1cc[nH]s1	5.6	5.7
ONc1ccns1	ON=C1CC=NS1	2.3	2.2
ONc1cn[nH]c1S	ONc1c[nH][nH]c1=S	8.3	9.1
ONc1cn[nH]c1S	ONc1c[nH]nc1S	0.1	0.0
ONc1cn[nH]c1S	ONC1C=NNC1=S	8.1	8.8
ONc1cn[nH]c1S	ONC1C=NN=C1S	20.5	20.8
ONc1cn[nH]n1	ONc1c[nH]nn1	3.4	3.5
ONc1cn[nH]n1	O=NC1=CNNN1	49.3	49.6
ONc1cn[nH]n1	ON=c1cn[nH][nH]1	15.3	16.0
ONc1cn[nH]n1	ONc1cnn[nH]1	5.3	5.3
ONc1cnccn1	ON=c1cncc[nH]1	3.0	3.0
ONc1cncnn1	O=NC1=CNC=NN1	17.5	17.9
ONc1cncnn1	ON=c1cncn[nH]1	-3.9	-3.8
ONc1cncnn1	O=NC1=CN=CNN1	28.7	28.5
ONc1cnon1	O=NC1=CNON1	50.8	50.8
ONc1cnon1	ON=c1cno[nH]1	11.7	12.0
ONc1cnsn1	ON=c1cns[nH]1	11.7	11.7
ONc1cnsn1	O=NC1=CNSN1	45.3	45.2